Reaction thermochemistry, computed (isolated molecules, 298.15 K, machine-learned potential, ±0.6 kcal/mol):

| reaction | reaction enthalpy (kcal/mol) |
| --- | --- |
| COCC(C)CC(=O)O + ClCl = COCC(CCl)CC(=O)O + Cl | -28.8 |